Computed tautomers (isolated molecules, 298.15 K, machine-learned potential, ±0.016 eV)

tautomer A: tautomer B, ΔH (A to B) (eV), ΔG (A to B) (eV)
- C=C(O)C=CP: CC(=O)C=CP, -0.454, -0.463
- NC(=CC(F)F)CCO: N=C(CCO)CC(F)F, -0.103, -0.104
- NC(=CCO)CC(F)F: N=C(CCO)CC(F)F, -0.119, -0.100
- C=C(O)C(F)Cl: CC(=O)C(F)Cl, -0.452, -0.470
- CC(O)=C(F)Cl: CC(=O)C(F)Cl, -0.487, -0.509
- NNC(S)=NC(F)(F)F: NNC(=S)NC(F)(F)F, -0.274, -0.267
- NN=C(S)NC(F)(F)F: NNC(=S)NC(F)(F)F, -0.325, -0.332
- CS(=O)C(=N)C(O)O: CS(=O)C(N)C(=O)O, -1.035, -0.993
- CS(=O)C(N)=C(O)O: CS(=O)C(N)C(=O)O, -0.832, -0.800
- CC(O)=CCC(=O)O: CC(=O)CCC(=O)O, -0.420, -0.459
- C=C(O)CC=C(O)O: CC(=O)CCC(=O)O, -1.574, -1.614
- C=C(O)CCC(=O)O: CC(=O)CCC(=O)O, -0.509, -0.552
- CC(=O)CC=C(O)O: CC(=O)CCC(=O)O, -0.969, -1.000